Geometry of CC(C)(C)N[C@@]12CCC[C@@H]1C[C@@H]2/C=C/CC(=O)[C@@H]1CCNC1, C19H32N2O (computed, gas phase, Å, at the energy minimum)

Rotational constants (GHz): 0.438, 0.156, 0.150

54
CC(C)(C)N[C@@]12CCC[C@@H]1C[C@@H]2/C=C/CC(=O)[C@@H]1CCNC1 C19H32N2O
H 2.35 1.82 1.30
H 0.86 -0.58 -4.48
C -0.95 -1.76 -4.79
C 0.21 1.62 -0.47
H -1.51 2.12 -1.57
H 0.12 -3.53 -2.27
C -0.09 -0.77 -3.98
H 2.24 2.62 2.88
H -1.92 -1.34 -5.02
H -1.97 1.29 3.23
H -0.18 -1.59 1.86
H 0.05 2.52 -3.55
C -0.47 1.81 -1.60
H 0.24 1.26 3.65
C -1.93 -0.98 0.75
C -0.32 1.80 0.91
H -1.96 -2.94 -3.28
O -1.88 0.83 -4.04
H -2.69 -0.99 2.77
C 0.19 -1.51 -2.66
H 2.03 -1.67 2.63
C -2.68 -0.32 1.91
H 2.03 -0.55 4.89
C 2.59 1.72 2.36
H 1.14 1.28 -2.91
H 1.16 -1.25 -2.22
H 3.68 1.68 2.45
C 2.46 -0.76 2.22
H 3.54 -0.82 2.30
H -2.44 1.72 0.27
H 3.52 0.34 4.49
H -1.07 -3.93 -4.45
H -2.20 -2.02 0.60
N 0.50 0.49 3.05
H -2.13 2.99 1.45
H -0.45 -2.01 -5.72
C -1.83 0.90 2.22
C -1.83 1.99 1.13
C -0.74 0.57 -3.72
C -0.45 -0.82 1.15
C 2.43 0.36 4.43
N 0.16 -2.91 -3.07
H 1.25 1.31 -0.55
H 0.24 2.59 1.42
H -0.59 -1.27 -1.93
H 0.21 -0.90 0.29
C 1.97 0.46 2.98
H -3.71 -0.07 1.66
H -2.13 -0.45 -0.18
C -1.05 -3.00 -3.89
C -0.35 0.54 1.87
H 2.08 1.22 5.01
H 2.21 -0.71 1.16
C 0.10 1.59 -2.97